## Calculated deprotonation enthalpies of CC(=O)NCSSCC(C)(C)C (gas phase, 298.15 K, ±0.5 kcal/mol)

ion formed: atom | deprotonation enthalpy (kcal/mol)
- CC(=O)[N-]CSSCC(C)(C)C: N | 350.1
- [CH2-]C(=O)NCSSCC(C)(C)C: C | 365.9